## Effects of one substituent (calculated, isolated molecules, 298.15 K, machine-learned potential, ±2 kJ/mol)

### Bond dissociation enthalpy

substituent: molecule, product, bond dissociation enthalpy (kJ/mol)
- vinyl: C=CCC(N)CCO, [CH2]C=C + N[CH]CCO, 293
- formyl: NC(CC=O)CCO, N[CH]CCO + [CH2]C=O, 319
- methylthio: CSCC(N)CCO, [CH2]SC + N[CH]CCO, 322
- cyclopropyl: NC(CCO)CC1CC1, N[CH]CCO + [CH2]C1CC1, 342
- methoxy: COCC(N)CCO, [CH2]OC + N[CH]CCO, 343
- ethyl: CCCC(N)CCO, [CH2]CC + N[CH]CCO, 344
- aminomethyl: NCCC(N)CCO, [CH2]CN + N[CH]CCO, 344
- nitro: NC(CCO)C[N+](=O)[O-], N[CH]CCO + [CH2][N+](=O)[O-], 349
- acetoxy: CC(=O)OCC(N)CCO, [CH2]OC(C)=O + N[CH]CCO, 352
- hydroxymethyl: NC(CCO)CCO, N[CH]CCO + [CH2]CO, 354
- fluoro: NC(CF)CCO, N[CH]CCO + [CH2]F, 365
- methylsulfonyl: CS(=O)(=O)CC(N)CCO, [CH2]S(C)(=O)=O + N[CH]CCO, 367

- H: CC(=O)Cc1ccc(C#N)cc1, C[C]=O + [CH2]c1ccc(C#N)cc1, 293
- bromo: N#Cc1ccc(CC(=O)CBr)cc1, [CH2]c1ccc(C#N)cc1 + O=[C]CBr, 294
- propargyl: C#CCCC(=O)Cc1ccc(C#N)cc1, C#CCC[C]=O + [CH2]c1ccc(C#N)cc1, 296
- chloromethyl: N#Cc1ccc(CC(=O)CCCl)cc1, [CH2]c1ccc(C#N)cc1 + O=[C]CCCl, 297
- formyl: N#Cc1ccc(CC(=O)CC=O)cc1, [CH2]c1ccc(C#N)cc1 + O=[C]CC=O, 300
- hydroxy: N#Cc1ccc(CC(=O)CO)cc1, [CH2]c1ccc(C#N)cc1 + O=[C]CO, 304

### Deprotonation enthalpy

substituent: molecule, product, deprotonation enthalpy (kJ/mol)
- nitro: CN(C)CC(=O)N(C)C[N+](=O)[O-], CN(C)[CH-]C(=O)N(C)C[N+](=O)[O-], 1514
- carbamoyl: CN(C)CC(=O)N(C)CC(N)=O, CN(C)[CH-]C(=O)N(C)CC(N)=O, 1517
- cyano: CN(C)CC(=O)N(C)CC#N, CN(C)[CH-]C(=O)N(C)CC#N, 1521
- acetamido: CC(=O)NCN(C)C(=O)CN(C)C, CC(=O)NCN(C)C(=O)[CH-]N(C)C, 1528
- mercapto: CN(C)CC(=O)N(C)CS, CN(C)[CH-]C(=O)N(C)CS, 1534
- hydroxy: CN(C)CC(=O)N(C)CO, CN(C)[CH-]C(=O)N(C)CO, 1541
- phenyl: CN(C)CC(=O)N(C)Cc1ccccc1, CN(C)[CH-]C(=O)N(C)Cc1ccccc1, 1550
- methoxycarbonyl: COC(=O)CN(C)C(=O)CN(C)C, COC(=O)CN(C)C(=O)[CH-]N(C)C, 1557
- vinyl: C=CCN(C)C(=O)CN(C)C, C=CCN(C)C(=O)[CH-]N(C)C, 1558
- amino: CN(C)CC(=O)N(C)CN, CN(C)[CH-]C(=O)N(C)CN, 1559
- cyclopropyl: CN(C)CC(=O)N(C)CC1CC1, CN(C)[CH-]C(=O)N(C)CC1CC1, 1560
- H: CN(C)CC(=O)N(C)C, CN(C)[CH-]C(=O)N(C)C, 1564